**Spider of single atoms of Si, Si39, computed**

Start (Å):
Si (2.21, -0.03, -0.01); Si (1.25, 1.70, 0.04); Si (-0.47, 2.06, -0.04); Si (-1.76, 0.90, 0.11); Si (-1.78, -0.96, -0.02); Si (-0.53, -1.99, 0.06); Si (1.27, -1.65, -0.09); Si (3.75, 1.63, 0.96); Si (5.42, 2.18, 1.60); Si (6.63, 2.80, 0.16); Si (7.87, 3.36, -1.33); Si (1.46, 3.73, 0.97); Si (2.19, 5.32, 1.57); Si (2.66, 6.63, 0.17); Si (3.19, 7.85, -1.36); Si (-1.58, 3.68, 0.87); Si (-2.27, 5.39, 1.73); Si (-2.69, 6.65, 0.15); Si (-3.27, 7.90, -1.39); Si (-3.69, 1.57, 0.99); Si (-5.44, 2.18, 1.57); Si (-6.60, 2.65, 0.21); Si (-7.79, 3.23, -1.50); Si (-3.78, -1.50, 1.01); Si (-5.40, -2.26, 1.58); Si (-6.48, -2.78, 0.18); Si (-7.77, -3.29, -1.34); Si (-1.50, -3.65, 0.93); Si (-2.14, -5.38, 1.72); Si (-2.65, -6.67, 0.11); Si (-3.26, -7.89, -1.40); Si (1.64, -3.72, 0.97); Si (2.32, -5.33, 1.69); Si (2.74, -6.56, 0.19); Si (3.37, -7.89, -1.43); Si (3.86, -1.48, 0.98); Si (5.35, -2.26, 1.79); Si (6.67, -2.64, 0.09); Si (7.83, -3.14, -1.47)

Relaxed: Si39
Energy released: 71.7 eV, ±2%

Relaxed positions (Å):
Si (1.87, -0.24, -1.14); Si (0.79, 1.79, -1.25); Si (-1.15, 2.37, -2.36); Si (-2.63, 0.64, -1.85); Si (-2.31, -1.69, -1.50); Si (-0.90, -3.25, -2.68); Si (1.16, -2.32, -1.91); Si (0.27, 0.63, 0.84); Si (1.14, 0.45, 3.11); Si (2.49, 1.81, 1.57); Si (4.73, 1.15, 1.07); Si (1.70, 3.85, -0.65); Si (2.14, 4.11, 1.71); Si (3.54, 5.19, 0.04); Si (2.14, 5.95, -1.77); Si (-1.88, 3.15, -0.06); Si (-0.08, 4.31, 0.99); Si (-0.04, 5.48, -0.99); Si (-2.11, 4.53, -1.92); Si (-3.30, 1.35, 0.49); Si (-2.55, 0.55, 2.74); Si (-4.86, 0.72, 2.33); Si (-4.88, 0.80, -1.29); Si (-1.83, -0.65, 0.65); Si (-2.27, -1.87, 2.84); Si (-4.25, -1.48, 1.69); Si (-4.45, -1.50, -0.62); Si (-0.49, -2.79, -0.26); Si (-0.82, -3.56, 1.98); Si (-2.00, -4.67, 0.30); Si (-0.27, -5.20, -1.28); Si (1.73, -4.15, -0.54); Si (1.53, -3.28, 2.17); Si (3.25, -4.62, 1.12); Si (4.17, -3.17, -0.51); Si (1.71, -1.20, 1.30); Si (2.16, -1.66, 3.96); Si (3.59, -0.31, 2.59); Si (3.77, -0.85, 0.11)

**Star of single atoms of C, H, N and O, C6H5N5O5**

Start (Å):
C (0.11, 3.83, -0.02); N (-0.32, 2.70, 0.08); O (-0.71, 1.77, -0.10); H (-1.04, 0.74, 0.04); C (-1.34, -0.42, 0.02); N (-1.61, -1.37, -0.09); O (-2.03, -2.47, 0.11); H (-1.06, -2.14, 0.07); C (-0.12, -1.51, -0.01); N (0.76, -0.94, 0.05); O (1.64, -0.20, -0.08); H (2.59, 0.42, 0.00); C (3.34, 0.98, 0.11); N (1.55, 1.20, -0.09); O (0.57, 1.19, 0.03); H (-1.57, 1.08, 0.06); C (-2.69, 1.25, -0.05); N (-2.56, 0.38, 0.07); O (0.90, -2.13, 0.06); H (1.88, -2.80, 0.02); C (1.69, -1.43, -0.05)

Relaxed: C4H3N3O3 and 2 CHNO
Energy released: 110.5 eV, ±2%